Reaction energies (calculated, isolated molecules, 298.15 K, ±0.5 kcal/mol)

| reaction | type | heat of reaction (kcal/mol) | Gibbs energy of reaction (kcal/mol) |
| --- | --- | --- | --- |
| CC(=O)N=CC(=O)O + ClCl → O=C(O)C=NC(=O)CCl + Cl | chlorination of a saturated carbon | -23.1 | -22.5 |
| CC(=O)N=CC(=O)O + CO → COC(=O)C=NC(C)=O + O | esterification with methanol | -4.9 | -3.6 |
| CC(=O)N=CC(=O)O + C → CC + O=CN=CC(=O)O | exchange of groups with methane | 11.3 | 10.6 |
| CC(=O)N=CC(=O)O + [H][H] → CC(=O)NCC(=O)O | hydrogenation of the C=N bond | -38.5 | -30.4 |
| CC(=O)N=CC(=O)O + CN → CNC(=O)C=NC(C)=O + O | condensation of the acid with methylamine | -11.0 | -10.8 |
| CC(=O)N=CC(=O)O → C=NC(C)=O + O=C=O | loss of carbon dioxide | -7.2 | -17.9 |
| CC(C)(C)CSCN + ClCl → CC(C)(C)C(Cl)SCN + Cl | chlorination of a saturated carbon | -29.6 | -28.8 |
| CC(C)(C)CSCN + ClCl → CC(C)(C)CSC(N)Cl + Cl | chlorination of a saturated carbon | -32.2 | -31.3 |
| CC(C)(C)CSCN + OO → CC(C)(C)CS(=O)CN + O | oxidation of the sulfur atom with hydrogen peroxide | -52.3 | -51.0 |
| CC(C)(C)CSCN + C → CC + CC(C)CSCN | exchange of groups with methane | 4.8 | 3.3 |
| CCCCCCF + C → CCC + CCCCF | exchange of groups with methane | 2.7 | 1.4 |
| CCCCCCF + C → CCCC + CCCF | exchange of groups with methane | 2.6 | 1.3 |
| CCCCCCF + ClCl → CCC(Cl)CCCF + Cl | chlorination of a saturated carbon | -32.5 | -31.6 |
| CCCCCCF + ClCl → CCCCCC(F)Cl + Cl | chlorination of a saturated carbon | -31.7 | -31.1 |
| O=C(CBr)CBr + Cl → O=C(CCl)CBr + Br | exchange of bromine for chlorine | 2.5 | 1.9 |
| O=C(CBr)CBr + CN → CN=C(CBr)CBr + O | imine formation with methylamine | -3.6 | -3.1 |
| O=C(CBr)CBr + NO → ON=C(CBr)CBr + O | oxime formation | -13.4 | -12.2 |
| O=C(CBr)CBr + [H][H] → OC(CBr)CBr | hydrogenation of the C=O bond | -20.5 | -11.6 |
| O=C(CBr)CBr + N → NCC(=O)CBr + Br | exchange of bromine for amino | 2.1 | 1.7 |
| O=C(CBr)CBr + C → CCBr + O=CCBr | exchange of groups with methane | 6.2 | 3.4 |
| O=C(CBr)CBr + CO → COC(O)(CBr)CBr | addition of methanol to the carbonyl group | -12.8 | 0.3 |
| O=C(CBr)CBr + C#N → N#CC(O)(CBr)CBr | addition of hydrogen cyanide to the carbonyl group | -12.1 | -1.0 |
| OCOCCl + O → OCOCO + Cl | exchange of chlorine for hydroxyl | 0.9 | 1.9 |
| OCOCCl + ClCl → OC(Cl)OCCl + Cl | chlorination of a saturated carbon | -32.4 | -31.8 |
| OCOCCl + ClCl → OCOC(Cl)Cl + Cl | chlorination of a saturated carbon | -26.9 | -26.1 |
| OCOCCl → O=COCCl + [H][H] | loss of hydrogen from the alcohol | 8.5 | -0.3 |
| O=C=C(Br)CCF + Cl → O=C=C(Cl)CCF + Br | exchange of bromine for chlorine | 3.1 | 3.0 |
| O=C=C(Br)CCF + C → CCC(Br)=C=O + CF | exchange of groups with methane | 5.2 | 3.8 |
| O=C=C(Br)CCF + ClCl → O=C=C(Br)C(Cl)CF + Cl | chlorination of a saturated carbon | -27.8 | -27.1 |
| O=C=C(Br)CCF + C → CCCF + O=C=CBr | exchange of groups with methane | 4.4 | 2.5 |
| O=C=C(Br)CCF + ClCl → O=C=C(Br)CC(F)Cl + Cl | chlorination of a saturated carbon | -30.8 | -30.1 |
| OC=CCC1CC1 + Cl → OCC(Cl)CC1CC1 | addition of hydrogen chloride to the C=C bond | -13.8 | -3.4 |
| OC=CCC1CC1 + O → OCC(O)CC1CC1 | addition of water to the C=C bond | -9.0 | 2.3 |
| OC=CCC1CC1 + [H][H] → CC(C)CC=CO | opening of the three-membered ring with hydrogen | -38.1 | -30.5 |
| OC=CCC1CC1 + [H][H] → CCCCC=CO | opening of the three-membered ring with hydrogen | -35.8 | -28.8 |
| OC=CCC1CC1 + Br → OC(Br)CCC1CC1 | addition of hydrogen bromide to the C=C bond | -17.5 | -6.7 |
| OC=CCC1CC1 + C → CC1CC1 + CC=CO | exchange of groups with methane | 3.0 | 0.1 |
| OC=CCC1CC1 + ClCl → OC=CC(Cl)C1CC1 + Cl | chlorination of a saturated carbon | -31.3 | -30.3 |
| OC=CCC1CC1 + BrBr → OC(Br)C(Br)CC1CC1 | addition of bromine to the C=C bond | -29.6 | -18.1 |
| NNc1nncs1 + ClCl → NNc1nnc(Cl)s1 + Cl | chlorination of the aromatic ring | -25.5 | -25.1 |
| NNc1nncs1 + O[N+](=O)[O-] → NNc1nnc([N+](=O)[O-])s1 + O | nitration of the aromatic ring with nitric acid | -22.0 | -20.8 |
| N#CCC=CCC=O + C → C=CCC#N + CCC=O | exchange of groups with methane | 3.2 | 1.4 |
| N#CCC=CCC=O + Cl → N#CCC(Cl)CCC=O | addition of hydrogen chloride to the C=C bond | -16.8 | -5.4 |
| N#CCC=CCC=O + C#N → N#CCC=CCC(O)C#N | addition of hydrogen cyanide to the carbonyl group | -14.2 | -3.0 |
| N#CCC=CCC=O + [H][H] → N#CCC=CCCO | hydrogenation of the C=O bond | -18.7 | -9.8 |
| N#CCC=CCC=O + CN → CN=CCC=CCC#N + O | imine formation with methylamine | -5.0 | -3.8 |
| N#CCC=CCC=O + O → N#CCC=CCC(O)O | hydration of the carbonyl group | -8.7 | 3.0 |
| N#CCC=CCC=O + Cl → N#CCCC(Cl)CC=O | addition of hydrogen chloride to the C=C bond | -16.4 | -4.7 |
| N#CCC=CCC=O + C=CC=C → N#CCC1CC=CCC1CC=O | Diels-Alder reaction with 1,3-butadiene | -41.6 | -25.6 |
| CCC(O)Br → CCC(=O)Br + [H][H] | loss of hydrogen from the alcohol | 10.8 | 1.7 |
| CCC(O)Br + Cl → CCC(O)Cl + Br | exchange of bromine for chlorine | 1.3 | 1.2 |
| CCC(O)Br → CC=CO + Br | loss of hydrogen bromide | 17.2 | 5.9 |
| CCC(O)Br + N → CCC(N)O + Br | exchange of bromine for amino | 1.7 | 2.3 |
| CCC(O)Br → CC=CBr + O | loss of water | 13.4 | 1.9 |
| CCC(O)Br + C → CCC + OCBr | exchange of groups with methane | 8.2 | 6.5 |
| CCC(O)Br + ClCl → CCC(O)(Cl)Br + Cl | chlorination of a saturated carbon | -29.4 | -28.6 |
| CCC(O)Br + ClCl → CC(Cl)C(O)Br + Cl | chlorination of a saturated carbon | -30.0 | -29.0 |
| C=CC(C)CCF + Br → CC(Br)C(C)CCF | addition of hydrogen bromide to the C=C bond | -19.2 | -7.8 |
| C=CC(C)CCF + BrBr → CC(CCF)C(Br)CBr | addition of bromine to the C=C bond | -28.0 | -16.4 |
| C=CC(C)CCF + C → C=CC(C)C + CCF | exchange of groups with methane | 2.7 | 0.7 |
| C=CC(C)CCF + O → CC(O)C(C)CCF | addition of water to the C=C bond | -11.4 | 0.5 |
| C=CC(C)CCF + ClCl → C=CC(C)C(Cl)CF + Cl | chlorination of a saturated carbon | -29.9 | -29.1 |
| C=CC(C)CCF + Cl → CC(Cl)C(C)CCF | addition of hydrogen chloride to the C=C bond | -16.9 | -5.9 |
| C=CC(C)CCF + Cl → CC(CCF)CCCl | addition of hydrogen chloride to the C=C bond | -13.7 | -2.5 |
| C=CC(C)CCF + C → C=C + CC(C)CCF | exchange of groups with methane | 6.1 | 5.1 |